Conformers of C#CCC(=C)O (computed, gas phase, atoms numbered as in the SMILES, hydrogens last, ±0.004 eV)

conformer: shape, ΔE (eV)
- 1: C2-C3-C4-C5 0°; C3-C4-O6-H12 -180°, 0.000
- 2: C2-C3-C4-C5 -137°; C3-C4-O6-H12 -24°, 0.036
- 3: C2-C3-C4-C5 -115°; C3-C4-O6-H12 -177°, 0.056
- 4: C2-C3-C4-C5 -1°; C3-C4-O6-H12 -1°, 0.105